Computed geometry (isolated molecules, Å, at the energy minimum)

21
C7H10O4
C -0.095 -1.078 -1.565
H 0.097 -0.761 -2.592
H -1.880 0.804 1.672
C 1.243 -1.390 -0.891
H 2.074 -1.976 1.000
O -0.577 1.931 2.709
C -1.129 1.606 1.687
H 0.575 -0.620 2.155
O 0.632 -0.499 1.205
H -0.738 -1.958 -1.595
C -0.856 2.274 0.358
C -0.211 1.359 -0.659
O -2.073 -0.093 -0.635
H 1.924 -0.549 -1.014
H 0.401 -2.512 0.748
C 1.106 -1.692 0.584
C -0.898 0.014 -0.910
O 0.755 1.676 -1.312
H -1.822 2.576 -0.057
H 1.689 -2.251 -1.388
H -0.216 3.139 0.500

Structure: O=CCC(=O)C(=O)CCCO

15
C5H6F2O2
C 0.432 -0.852 -1.217
F -2.123 1.250 1.553
O 1.153 -0.710 -2.342
F -1.739 1.640 -0.561
H -1.865 -0.194 0.200
C 0.659 -0.428 1.293
H 1.908 0.466 -0.332
O -0.520 -1.587 -1.139
C 0.001 0.786 0.738
C -1.463 0.781 0.458
H 1.435 -0.301 2.030
C 0.963 -0.008 -0.123
H 0.049 -1.314 1.387
H 0.365 1.753 1.057
H 0.743 -1.282 -3.003

Structure: O=C(O)[C@@H]1C[C@@H]1C(F)F

15
C5H6F2O2
O 1.895 1.199 -1.058
H -1.975 0.787 -0.239
F 0.060 -1.701 2.123
H -1.144 -0.224 2.672
H 0.748 0.733 1.231
O 1.566 -0.648 -2.285
C -0.792 -0.706 1.761
C -0.915 0.978 -0.190
H -0.584 1.975 -0.434
H -0.484 -1.075 -0.946
F -1.863 -1.299 1.166
C -0.019 -0.155 -0.633
C -0.117 0.233 0.820
H 2.388 -0.321 -2.673
C 1.235 0.224 -1.316

Structure: O=C(O)[C@@H]1C[C@H]1C(F)F

19
C7H9NO2
H 2.761 -1.252 -0.458
N -1.218 -0.274 4.663
C -1.077 0.111 -1.943
H -0.643 0.901 -3.803
H -1.984 -0.384 -2.257
H -1.833 -0.554 1.507
C -1.136 -0.189 3.511
O 1.433 0.259 -0.395
H 0.774 0.963 2.080
C -1.042 -0.101 2.086
H 0.065 1.688 -0.292
O -0.872 -0.103 -0.609
H 0.613 1.273 -2.489
C 1.710 -1.126 -0.223
H 1.526 -1.446 0.804
H 1.107 -1.729 -0.901
C -0.016 0.512 1.493
C 0.150 0.639 0.006
C -0.317 0.812 -2.780

Structure: C=CO[C@@H](/C=C/C#N)OC